**Conformers, computed (gas phase, atoms numbered as in the SMILES, hydrogens last, ±0.1 kcal/mol)**

**Oc1cc(Br)ccn1**

conformer: shape | energy above the lowest (kcal/mol)
1: H9-O1-C2-C3 -180° | 0.00
2: H9-O1-C2-C3 0° | 4.94

**Oc1cc(C2CCC2)ccn1**

1: H12-O1-C2-C3 180°; C3-C4-C5-C6 -127° | 0.00
2: H12-O1-C2-C3 -180°; C3-C4-C5-C6 142° | 0.04
3: H12-O1-C2-C3 -180°; C3-C4-C5-C6 52° | 0.13
4: H12-O1-C2-C3 180°; C3-C4-C5-C6 84° | 1.27
5: H12-O1-C2-C3 180°; C3-C4-C5-C6 -165° | 1.46

**Oc1cc([C@@H]2CO2)ccn1**

1: H11-O1-C2-C3 -179°; C3-C4-C5-C6 -130° | 0.00
2: H11-O1-C2-C3 179°; C3-C4-C5-C6 53° | 0.07
3: H11-O1-C2-C3 0°; C3-C4-C5-C6 56° | 4.73
4: H11-O1-C2-C3 1°; C3-C4-C5-C6 -130° | 5.21

**BrC[P@@H]c1cccs1**

1: Br1-C2-P3-C4 -168°; C2-P3-C4-C5 -113° | 0.00
2: Br1-C2-P3-C4 73°; C2-P3-C4-C5 -115° | 0.21
3: Br1-C2-P3-C4 -55°; C2-P3-C4-C5 83° | 0.34
4: Br1-C2-P3-C4 -169°; C2-P3-C4-C5 74° | 1.08
5: Br1-C2-P3-C4 75°; C2-P3-C4-C5 71° | 1.49

**Br[P@@H]CC1CCC1**

1: Br1-P2-C3-C4 52°; P2-C3-C4-C5 169° | 0.00
2: Br1-P2-C3-C4 -74°; P2-C3-C4-C5 -62° | 0.54
3: Br1-P2-C3-C4 170°; P2-C3-C4-C5 -71° | 0.83
4: Br1-P2-C3-C4 -82°; P2-C3-C4-C5 76° | 1.03
5: Br1-P2-C3-C4 170°; P2-C3-C4-C5 173° | 1.06

**C#CCC[P@@H]C(F)F**

1: C2-C3-C4-P5 -65°; C3-C4-P5-C6 94°; C4-P5-C6-F7 46° | 0.00
2: C2-C3-C4-P5 63°; C3-C4-P5-C6 -179°; C4-P5-C6-F7 46° | 0.07
3: C2-C3-C4-P5 174°; C3-C4-P5-C6 84°; C4-P5-C6-F7 44° | 0.26
4: C2-C3-C4-P5 63°; C3-C4-P5-C6 84°; C4-P5-C6-F7 -75° | 0.58
5: C2-C3-C4-P5 -176°; C3-C4-P5-C6 -170°; C4-P5-C6-F7 -70° | 0.65